## Calculated bond strengths (gas phase, 298.15 K, ±0.5 kcal/mol)

### CN(CF)C(=O)CS

bond	radicals formed	bond dissociation enthalpy (kcal/mol)
C-F	[CH2]N(C)C(=O)CS + [F] (fluorine atom)	108.8
C-H	CN([CH]F)C(=O)CS + [H] (hydrogen atom)	98.6
C-N	C[N]C(=O)CS + [CH2]F	95.3
C-H	[CH2]N(CF)C(=O)CS + [H] (hydrogen atom)	95.0
C-N	C[N]CF + O=[C]CS	91.9
C-N	[CH3] (methyl radical) + O=C(CS)[N]CF	91.7
S-H	CN(CF)C(=O)C[S] + [H] (hydrogen atom)	87.8
C-H	CN(CF)C(=O)[CH]S + [H] (hydrogen atom)	84.8
C-C	CN([C]=O)CF + [CH2]S	78.9
C-S	[CH2]C(=O)N(C)CF + [SH] (sulfanyl radical)	70.4

### CN(CF)C(=O)C[N+](=O)[O-]

bond	radicals formed	bond dissociation enthalpy (kcal/mol)
C-F	[CH2]N(C)C(=O)C[N+](=O)[O-] + [F] (fluorine atom)	108.3
C-H	CN([CH]F)C(=O)C[N+](=O)[O-] + [H] (hydrogen atom)	99.0
C-H	CN(CF)C(=O)[CH][N+](=O)[O-] + [H] (hydrogen atom)	98.0
C-H	[CH2]N(CF)C(=O)C[N+](=O)[O-] + [H] (hydrogen atom)	96.7
C-N	C[N]C(=O)C[N+](=O)[O-] + [CH2]F	95.3
C-N	C[N]CF + O=[C]C[N+](=O)[O-]	92.5
C-N	[CH3] (methyl radical) + O=C(C[N+](=O)[O-])[N]CF	91.5
C-C	CN([C]=O)CF + [CH2][N+](=O)[O-]	81.1
C-N	[CH2]C(=O)N(C)CF + O=[N+][O-]	52.6

### CN(CF)C(=O)Cc1ccco1

bond	radicals formed	bond dissociation enthalpy (kcal/mol)
C-H	CN(CF)C(=O)Cc1[c]cco1 + [H] (hydrogen atom)	120.4
C-H	CN(CF)C(=O)Cc1cc[c]o1 + [H] (hydrogen atom)	120.0
C-H	CN(CF)C(=O)Cc1c[c]co1 + [H] (hydrogen atom)	120.0
C-F	[CH2]N(C)C(=O)Cc1ccco1 + [F] (fluorine atom)	109.4
C-C	[CH2]C(=O)N(C)CF + [c]1ccco1	107.7
C-H	CN([CH]F)C(=O)Cc1ccco1 + [H] (hydrogen atom)	99.4
C-N	C[N]C(=O)Cc1ccco1 + [CH2]F	95.6
C-H	[CH2]N(CF)C(=O)Cc1ccco1 + [H] (hydrogen atom)	95.4
C-N	C[N]CF + O=[C]Cc1ccco1	92.6
C-N	[CH3] (methyl radical) + O=C(Cc1ccco1)[N]CF	91.0
C-H	CN(CF)C(=O)[CH]c1ccco1 + [H] (hydrogen atom)	80.5
C-C	CN([C]=O)CF + [CH2]c1ccco1	69.8

### CN(CN)C(=O)CBr

bond	radicals formed	bond dissociation enthalpy (kcal/mol)
N-H	CN(C[NH])C(=O)CBr + [H] (hydrogen atom)	101.6
C-H	CN(CN)C(=O)[CH]Br + [H] (hydrogen atom)	95.0
C-H	[CH2]N(CN)C(=O)CBr + [H] (hydrogen atom)	91.9
C-H	CN([CH]N)C(=O)CBr + [H] (hydrogen atom)	90.8
C-N	C[N]CN + O=[C]CBr	90.0
C-N	[CH3] (methyl radical) + NC[N]C(=O)CBr	89.3
C-N	C[N]C(=O)CBr + [CH2]N	85.6
C-C	CN([C]=O)CN + [CH2]Br	83.0
C-N	[CH2]N(C)C(=O)CBr + [NH2] (amino radical)	81.2
C-Br	[CH2]C(=O)N(C)CN + [Br] (bromine atom)	65.2

### CN(CN)C(=O)CC(F)(F)F

bond	radicals formed	bond dissociation enthalpy (kcal/mol)
C-F	CN(CN)C(=O)C[C](F)F + [F] (fluorine atom)	126.7
N-H	CN(C[NH])C(=O)CC(F)(F)F + [H] (hydrogen atom)	102.0
C-H	CN(CN)C(=O)[CH]C(F)(F)F + [H] (hydrogen atom)	101.0
C-C	[CH2]C(=O)N(C)CN + F[C](F)F	94.8
C-H	[CH2]N(CN)C(=O)CC(F)(F)F + [H] (hydrogen atom)	92.4
C-H	CN([CH]N)C(=O)CC(F)(F)F + [H] (hydrogen atom)	91.8
C-N	C[N]CN + O=[C]CC(F)(F)F	91.5
C-N	[CH3] (methyl radical) + NC[N]C(=O)CC(F)(F)F	89.4
C-N	C[N]C(=O)CC(F)(F)F + [CH2]N	85.8
C-C	CN([C]=O)CN + [CH2]C(F)(F)F	85.3
C-N	[CH2]N(C)C(=O)CC(F)(F)F + [NH2] (amino radical)	81.9

### CN(CN)C(=O)CC(N)=O

bond	radicals formed	bond dissociation enthalpy (kcal/mol)
N-H	CN(CN)C(=O)CC([NH])=O + [H] (hydrogen atom)	114.6
C-N	CN(CN)C(=O)C[C]=O + [NH2] (amino radical)	101.5
N-H	CN(C[NH])C(=O)CC(N)=O + [H] (hydrogen atom)	101.5
C-H	CN(CN)C(=O)[CH]C(N)=O + [H] (hydrogen atom)	93.6
C-N	C[N]CN + NC(=O)C[C]=O	93.2
C-H	CN([CH]N)C(=O)CC(N)=O + [H] (hydrogen atom)	92.6
C-H	[CH2]N(CN)C(=O)CC(N)=O + [H] (hydrogen atom)	92.5
C-N	[CH3] (methyl radical) + NC[N]C(=O)CC(N)=O	90.4
C-N	C[N]C(=O)CC(N)=O + [CH2]N	87.0
C-C	[CH2]C(=O)N(C)CN + N[C]=O	86.1
C-C	CN([C]=O)CN + [CH2]C(N)=O	84.3
C-N	[CH2]N(C)C(=O)CC(N)=O + [NH2] (amino radical)	81.4